# Calculated electron affinities of radicals (isolated molecules, 298.15 K, from a machine-learned potential, ±0.6 kcal/mol)

| radical | anion | electron affinity (kcal/mol) |
| --- | --- | --- |
| [O]B(O)COS(=O)(=O)c1ccccc1 | O=S(=O)(OCB([O-])O)c1ccccc1 | 89.6 |